Calculated torsional energies (isolated molecules, the rest relaxed at each angle, atoms numbered as in the SMILES, hydrogens last, ±0.4 kJ/mol):

**O=c1ccoc(-c2ccco2)c1**

| O5-C6-C7-C8 angle (degrees) | relative energy (kJ/mol) |
| --- | --- |
| 0 | 0.0 |
| 30 | 5.0 |
| 60 | 17.6 |
| 90 | 23.4 |
| 120 | 15.3 |
| 150 | 8.9 |
| 180 | 7.9 |
| 210 | 8.9 |
| 240 | 15.3 |
| 270 | 23.4 |
| 300 | 17.6 |
| 330 | 5.0 |

**CN(C)[C@@H]1C[C@@H]1CC#N**

| C1-N2-C4-C5 angle (degrees) | relative energy (kJ/mol) |
| --- | --- |
| 0 | 37.1 |
| 30 | 40.0 |
| 60 | 38.2 |
| 90 | 42.3 |
| 120 | 34.7 |
| 150 | 31.4 |
| 180 | 35.2 |
| 210 | 50.3 |
| 240 | 30.4 |
| 270 | 2.4 |
| 300 | 4.6 |
| 330 | 24.7 |